# Bonds broken and formed, computed (isolated molecules, 298.15 K, bond dissociation enthalpies in kcal/mol, machine-learned potential, ±0.6 kcal/mol)

C=Cc1ccc2ccc(SC)nc2c1 + hydrogen ([H][H]) → C=Cc1ccc2ccc(S)nc2c1 + methane (C): ΔH -12.3 kcal/mol
  broken: S-C in C=Cc1ccc2ccc(SC)nc2c1 75.1, H-H in hydrogen ([H][H]) 104.1
  formed: S-H in C=Cc1ccc2ccc(S)nc2c1 86.8, C-H in methane (C) 104.7

C=Cc1ccc2ccccc2n1 + hydrogen peroxide (OO) → water (O) + C=C(O)c1ccc2ccccc2n1: ΔH -72.9 kcal/mol
  broken: H-C in C=Cc1ccc2ccccc2n1 105.3, O-O in hydrogen peroxide (OO) 50.1
  formed: H-O in water (O) 118.6, C-O in C=C(O)c1ccc2ccccc2n1 109.7